# Isomers (computed, gas phase, 298.15 K)

## C15H27N (±1.1 kJ/mol)

{"isomer": "C1CCC(CC[C@@H]2C[C@H]3CCNC[C@H]32)CC1", "relative_enthalpy_kj_per_mol": 0.0}
{"isomer": "C1CCC(CC[C@@H]2C[C@@H]3CCNC[C@H]23)CC1", "relative_enthalpy_kj_per_mol": 8.7}
{"isomer": "C1CCC(CC[C@@H]2C[C@H]3CCNC[C@@H]32)CC1", "relative_enthalpy_kj_per_mol": 44.6}
{"isomer": "C1CCC(CC[C@@H]2C[C@@H]3CCNC[C@@H]23)CC1", "relative_enthalpy_kj_per_mol": 30.5}

## C10H9BBrN3O5 (±1.3 kJ/mol)

{"isomer": "NC#CCOc1nc(B(O)O/C=N/O)cc(C=O)c1Br", "relative_enthalpy_kj_per_mol": 12.6}
{"isomer": "NC#CCOc1nc(B(O)O/C=N\\O)cc(C=O)c1Br", "relative_enthalpy_kj_per_mol": 0.0}

## C15H18N2O4S (±1.3 kJ/mol)

{"isomer": "CSc1cc(OC(=O)[C@@H]2CC[C@H](C)[C@@H]2C(C)=O)c(C=O)nn1", "relative_enthalpy_kj_per_mol": 4.9}
{"isomer": "CSc1cc(OC(=O)[C@@H]2CC[C@@H](C)[C@@H]2C(C)=O)c(C=O)nn1", "relative_enthalpy_kj_per_mol": 3.7}
{"isomer": "CSc1cc(OC(=O)[C@@H]2CC[C@H](C)[C@H]2C(C)=O)c(C=O)nn1", "relative_enthalpy_kj_per_mol": 0.0}
{"isomer": "CSc1cc(OC(=O)[C@@H]2CC[C@@H](C)[C@H]2C(C)=O)c(C=O)nn1", "relative_enthalpy_kj_per_mol": 0.0}

## C11H15NO (±1 kJ/mol)

{"isomer": "CC(C)/C=N/COc1ccccc1", "relative_enthalpy_kj_per_mol": 0.0}
{"isomer": "CC(C)/C=N\\COc1ccccc1", "relative_enthalpy_kj_per_mol": 18.8}

## C6H5F3N2O2 (±2 kJ/mol)

{"isomer": "COc1nccc(OC(F)(F)F)n1", "relative_enthalpy_kj_per_mol": 4.7}
{"isomer": "OCc1nccc(OC(F)(F)F)n1", "relative_enthalpy_kj_per_mol": 1.0}
{"isomer": "COc1ccnc(OC(F)(F)F)n1", "relative_enthalpy_kj_per_mol": 0.0}

## C11H20N4Si (±1.1 kJ/mol)

{"isomer": "C[Si](C)(C)[C@@H]1CCc2cnnnc2[C@@H]1CN", "relative_enthalpy_kj_per_mol": 4.3}
{"isomer": "C[Si](C)(C)[C@@H]1CCc2cnnnc2[C@H]1CN", "relative_enthalpy_kj_per_mol": 0.0}